Calculated positions (bohr), relaxed molecules. Atoms in no particular order

atom	x (bohr)	y (bohr)	z (bohr)
C1	2.020	3.042	0.961
O2	0.978	1.544	-0.809
H3	-5.176	1.693	-1.489
H4	-1.347	-1.623	-3.703
H5	-1.988	-5.634	0.777
C6	0.905	-2.702	0.883
H7	0.547	-6.280	2.819
H8	-3.708	-2.527	-1.556
H9	-2.891	2.635	-3.304
H10	5.264	4.036	-1.190
C11	-2.462	-0.979	-2.091
C12	-0.673	-0.440	0.089
H13	2.323	-2.045	2.225
H14	2.667	6.054	-1.640
H15	4.439	6.231	1.221
C16	-0.668	-4.783	2.106
H17	1.903	-3.426	-0.771
N18	-4.012	1.142	-2.900
O19	1.633	2.830	3.195
H20	-1.715	0.292	1.710
H21	-1.751	-4.043	3.694
C22	3.710	4.981	-0.229

Bonds of each atom but hydrogen, with their lengths:
C1: O2 2.542, O19 2.277, C22 2.834
O2: C1 2.542, C12 2.733
C6: C12 2.870, H13 2.060, C16 2.881, H17 2.063
C11: H4 2.063, H8 2.058, C12 2.871, N18 2.749
C12: O2 2.733, C6 2.870, C11 2.871, H20 2.061
C16: H5 2.057, C6 2.881, H7 2.056, H21 2.060
N18: H3 1.910, H9 1.910, C11 2.749
O19: C1 2.277
C22: C1 2.834, H10 2.057, H14 2.057, H15 2.049

Double bond: C1=O19

C12 [C@H]: H20, C11, O2 anticlockwise seen from C6

SMILES: CC[C@H](CN)OC(C)=O

Atoms in the order of the SMILES: C16, C6, C12, C11, N18, O2, C1, C22, O19

---

atom	x (bohr)	y (bohr)	z (bohr)
C1	0.210	0.142	0.213
Si2	-3.153	2.275	3.319
H3	-5.115	2.738	1.412
H4	4.238	-3.137	-3.205
O5	0.015	2.096	-1.014
H6	4.083	0.207	-2.921
N7	-1.163	-0.184	2.380
H8	0.341	0.015	-4.831
H9	-4.307	1.322	5.670
N10	1.802	-1.779	-0.491
C11	2.986	-1.532	-2.941
O12	1.267	-1.545	-4.960
H13	-0.778	-1.690	3.471
H14	-1.737	4.604	3.848
H15	1.310	-3.534	0.047

Bonds of each atom but hydrogen, with their lengths:
C1: O5 2.316, N7 2.586, N10 2.592
Si2: H3 2.775, N7 3.300, H9 2.787, H14 2.777
O5: C1 2.316
N7: C1 2.586, Si2 3.300, H13 1.899
N10: C1 2.592, C11 2.732, H15 1.900
C11: H4 2.053, H6 2.056, N10 2.732, O12 2.652
O12: H8 1.819, C11 2.652

Double bond: C1=O5

SMILES: O=C(N[SiH3])NCO

Atoms in the order of the SMILES: O5, C1, N7, Si2, N10, C11, O12

---

atom	x (bohr)	y (bohr)	z (bohr)
H1	1.968	-0.029	4.207
H2	-3.221	-4.403	0.647
C3	-0.152	-2.037	-2.866
H4	-0.935	3.283	5.340
H5	3.616	2.340	5.250
C6	2.475	-2.650	-1.961
H7	0.831	-1.642	-6.730
O8	-2.086	-0.041	1.826
Si9	-2.782	-1.923	-0.542
H10	-0.190	2.644	-0.311
H11	-5.075	-1.065	-1.895
H12	-2.991	3.703	1.218
H13	2.521	-4.482	-1.016
C14	0.248	3.341	3.641
N15	2.504	1.762	3.808
C16	-1.322	2.505	1.415
H17	-2.524	-1.088	-5.947
C18	-0.640	-1.564	-5.304
H19	3.811	-2.698	-3.529
H20	0.827	5.295	3.338
H21	3.118	-1.249	-0.590

Bonds of each atom but hydrogen, with their lengths:
C3: C6 2.845, Si9 3.512, C18 2.531
C6: C3 2.845, H13 2.062, H19 2.061, H21 2.063
O8: Si9 3.104, C16 2.690
Si9: H2 2.785, C3 3.512, O8 3.104, H11 2.797
C14: H4 2.071, N15 2.759, C16 2.849, H20 2.060
N15: H1 1.912, H5 1.910, C14 2.759
C16: O8 2.690, H10 2.069, H12 2.064, C14 2.849
C18: C3 2.531, H7 2.050, H17 2.047

Double bond: C3=C18

SMILES: C=C(C)[SiH2]OCCN

Atoms in the order of the SMILES: C18, C3, C6, Si9, O8, C16, C14, N15

---

atom	x (bohr)	y (bohr)	z (bohr)
C1	1.771	2.552	0.340
C2	-1.348	-3.758	-0.043
H3	9.056	2.977	0.361
C4	5.806	0.904	-0.897
H5	1.816	5.906	2.575
H6	2.288	-0.823	-1.909
H7	-5.478	2.003	1.173
C8	-6.560	-0.476	-1.741
O9	-2.001	-1.506	0.986
C10	-7.875	-2.138	-2.574
H11	6.899	-0.515	-1.878
C12	7.019	2.860	0.358
C13	-1.346	-5.772	1.943
H14	-5.014	3.182	-1.907
C15	2.966	4.521	1.611
C16	-2.174	0.633	-0.647
H17	0.125	-5.359	3.318
O18	-0.824	2.615	0.428
C19	3.176	0.723	-0.919
H20	6.497	6.206	2.604
H21	-1.468	0.115	-2.507
C22	5.581	4.670	1.615
O23	-0.817	-4.052	-2.232
H24	-3.147	-5.775	2.930
H25	-9.041	-3.591	-3.314
H26	-1.000	-7.590	1.068
C27	-4.909	1.490	-0.737

Bonds of each atom but hydrogen, with their lengths:
C1: C15 2.631, O18 2.597, C19 2.628
C2: O9 2.561, C13 2.828, O23 2.272
C4: H11 2.042, C12 2.622, C19 2.636
C8: C10 2.277, C27 2.757
O9: C2 2.561, C16 2.697
C10: C8 2.277, H25 2.005
C12: H3 2.040, C4 2.622, C22 2.631
C13: C2 2.828, H17 2.055, H24 2.054, H26 2.047
C15: C1 2.631, H5 2.042, C22 2.619
C16: O9 2.697, O18 2.628, H21 2.056, C27 2.868
O18: C1 2.597, C16 2.628
C19: C1 2.628, C4 2.636, H6 2.039
C22: C12 2.631, C15 2.619, H20 2.044
O23: C2 2.272
C27: H7 2.058, C8 2.757, H14 2.060, C16 2.868

Double bond: C2=O23
Triple bond: C8#C10
Aromatic bonds: C1:C15, C1:C19, C4:C12, C4:C19, C12:C22, C15:C22

C16 [C@H]: H21, O9, O18 anticlockwise seen from C27

SMILES: C#CC[C@H](OC(C)=O)Oc1ccccc1

Atoms in the order of the SMILES: C10, C8, C27, C16, O9, C2, C13, O23, O18, C1, C15, C22, C12, C4, C19